**Vibrations, calculated (gas phase, harmonic)**

CSCNC(C)=O, C4H9NOS:

Frequencies (harmonic, cm-1): 33, 62, 73, 111, 172, 217, 312, 348, 457, 493, 615, 629, 714, 765, 835, 958, 978, 1004, 1047, 1060, 1118, 1256, 1285, 1335, 1365, 1406, 1461, 1474, 1480, 1486, 1495, 1546, 1750, 3052, 3058, 3078, 3141, 3142, 3147, 3153, 3154, 3648
Zero-point energy: 82.8 kcal/mol
Entropy at 298.15 K (vibrations below 60 cm^-1 counted as 60): 399.5 J/(mol K)
Rotational constants (GHz): 4.145, 1.223, 1.131

C[Si](C)(C)CC(=O)NCBr, C6H14BrNOSi:

Frequencies (harmonic, cm-1): 15, 50, 57, 74, 117, 144, 159, 174, 180, 190, 218, 221, 263, 289, 309, 446, 519, 572, 598, 640, 677, 682, 691, 707, 720, 738, 804, 816, 849, 874, 877, 888, 1001, 1074, 1152, 1174, 1250, 1260, 1291, 1294, 1302, 1310, 1455, 1456, 1457, 1464, 1470, 1472, 1473, 1480, 1530, 1760, 3021, 3028, 3030, 3049, 3102, 3110, 3112, 3113, 3115, 3119, 3120, 3138, 3222, 3629
Zero-point energy: 122.4 kcal/mol
Entropy at 298.15 K (vibrations below 60 cm^-1 counted as 60): 507.4 J/(mol K)
Rotational constants (GHz): 1.324, 0.412, 0.372

C[Si](C)(C)CC(=O)NCC=O, C7H15NO2Si:

Frequencies (harmonic, cm-1): 13, 26, 62, 81, 132, 143, 149, 163, 172, 177, 187, 218, 221, 226, 260, 276, 408, 465, 580, 634, 679, 680, 690, 704, 712, 725, 729, 740, 813, 826, 874, 880, 880, 922, 1008, 1086, 1096, 1161, 1200, 1246, 1273, 1289, 1290, 1297, 1378, 1413, 1455, 1456, 1459, 1462, 1468, 1472, 1478, 1486, 1542, 1718, 1782, 2970, 3022, 3025, 3027, 3029, 3046, 3048, 3108, 3110, 3110, 3110, 3111, 3112, 3123, 3632
Zero-point energy: 133.7 kcal/mol
Entropy at 298.15 K (vibrations below 60 cm^-1 counted as 60): 516.0 J/(mol K)
Rotational constants (GHz): 1.684, 0.464, 0.419

C[Si](C)(C)CC(=O)NCS, C6H15NOSSi:

Frequencies (harmonic, cm-1): 21, 58, 65, 95, 120, 140, 158, 173, 180, 192, 218, 222, 262, 272, 321, 361, 452, 475, 576, 642, 676, 680, 682, 694, 707, 720, 739, 778, 811, 826, 874, 875, 878, 915, 1056, 1077, 1134, 1166, 1268, 1290, 1293, 1299, 1304, 1338, 1454, 1456, 1458, 1462, 1464, 1469, 1473, 1480, 1531, 1731, 2703, 3019, 3027, 3030, 3048, 3101, 3104, 3108, 3110, 3112, 3113, 3115, 3121, 3170, 3635
Zero-point energy: 128.1 kcal/mol
Entropy at 298.15 K (vibrations below 60 cm^-1 counted as 60): 504.1 J/(mol K)
Rotational constants (GHz): 1.576, 0.534, 0.502